Bond lengths and angles (calculated, isolated molecules, atoms numbered as in the SMILES, hydrogens last)

**CN(C)C(C)(C)CC(N)=O**

| bond | length (Å) |
| --- | --- |
| C1-N2 | 1.458 |
| N2-C3 | 1.457 |
| N2-C4 | 1.488 |
| C4-C5 | 1.532 |
| C4-C6 | 1.528 |
| C4-C7 | 1.541 |
| C7-C8 | 1.519 |
| C8-N9 | 1.357 |
| C8=O10 | 1.218 |

| angle | value (degrees) |
| --- | --- |
| C1-N2-C3 | 108.5 |
| C1-N2-C4 | 113.6 |
| C3-N2-C4 | 114.2 |
| N2-C4-C5 | 112.6 |
| N2-C4-C6 | 109.8 |
| N2-C4-C7 | 109.8 |
| C5-C4-C6 | 108.7 |
| C5-C4-C7 | 107.9 |
| C6-C4-C7 | 108.0 |
| C4-C7-C8 | 116.8 |
| C7-C8-N9 | 115.1 |
| C7-C8-O10 | 121.6 |
| N9-C8-O10 | 123.2 |

**C=CO[C@@H](Cl)/C=C/c1ccc([N+](=O)[O-])cc1**

| bond | length (Å) |
| --- | --- |
| C1=C2 | 1.330 |
| C2-O3 | 1.368 |
| O3-C4 | 1.386 |
| C4-Cl5 | 1.815 |
| C4-C6 | 1.484 |
| C6=C7 | 1.336 |
| C7-C8 | 1.466 |
| C8:C9 | 1.398 |
| C9:C10 | 1.387 |
| C10:C11 | 1.385 |
| C11-N12 | 1.467 |
| N12=O13 | 1.222 |
| N12-O14 | 1.222 |
| C11:C15 | 1.388 |
| C15:C16 | 1.384 |
| C16:C8 | 1.400 |

| angle | value (degrees) |
| --- | --- |
| C1-C2-O3 | 127.7 |
| C2-O3-C4 | 117.7 |
| O3-C4-Cl5 | 110.7 |
| O3-C4-C6 | 108.6 |
| Cl5-C4-C6 | 108.3 |
| C4-C6-C7 | 121.8 |
| C6-C7-C8 | 126.0 |
| C7-C8-C9 | 118.7 |
| C7-C8-C16 | 122.6 |
| C9-C8-C16 | 118.7 |
| C8-C9-C10 | 121.2 |
| C9-C10-C11 | 118.3 |
| C10-C11-N12 | 118.9 |
| C10-C11-C15 | 122.2 |